## Computed reaction thermochemistry (gas phase, 298.15 K, from a machine-learned potential, ±1 kcal/mol)

reaction: ΔH (kcal/mol); ΔG (kcal/mol); log10 K
- O=C(NC1CC1OC1CNCOC1)c1nccc2c(Cl)cncc12 + Cl ⇌ O=C(NC1CC1OC1CNCOC1)c1nccc2ccncc12 + ClCl: 26.1; 25.2; -18.5
- NC1CCC2CCOC2S1 + O=C(O)C1CCCCC1 ⇌ O=C(NC1CCC2CCOC2S1)C1CCCCC1 + O: -1.5; 0.6; -0.5
- Cc1cc(B(O)O)cnn1 + O=CNC1CCCC(OC(F)(F)F)CC1 ⇌ O=C(NC1CCCC(OC(F)(F)F)CC1)c1cc(B(O)O)cnn1 + C: -12.8; -8.3; 6.1
- O=C(NC1CCCC1Cl)c1ccccc1 + Cl ⇌ O=C(NC1CCCC1)c1ccccc1 + ClCl: 32.8; 31.6; -23.2
- O=C(NC1CCCC1)c1cnncc1[N+](=O)[O-] + O ⇌ O=C(NC1CCCC1)c1ccnnc1 + O[N+](=O)[O-]: 22.1; 20.1; -14.7
- NC1CCCCC1 + O=C(O)OC(c1cnno1)c1ncno1 ⇌ O=C(NC1CCCCC1)OC(c1cnno1)c1ncno1 + O: -11.8; -10.4; 7.6
- NC1CCCCC1 + O=C(O)c1ccc2ccccc2c1 ⇌ O=C(NC1CCCCC1)c1ccc2ccccc2c1 + O: -5.5; -3.7; 2.7